Tautomers, computed (isolated molecules, 298.15 K, ±1.2 kJ/mol)

| tautomer A | tautomer B | ΔH (A to B) (kJ/mol) | ΔG (A to B) (kJ/mol) | B at equilibrium (%) |
| --- | --- | --- | --- | --- |
| O=CCC(O)[SiH3] | OC=CC(O)[SiH3] | 35.7 | 36.3 | <1 |